**Conformers of CO[C@@H]1[C@@H](C)Oc2c(NN)cc(C(=O)CC=O)cc2[C@@H]1NN, computed (isolated molecules, atoms numbered as in the SMILES, hydrogens last, ±0.4 kJ/mol)**

| conformer | shape | energy above the lowest (kJ/mol) |
| --- | --- | --- |
| 1 | C1-O2-C3-C4 -158°; C7-C8-N9-N10 -159°; C8-N9-N10-H32 36°; C11-C12-C13-O14 0°; C12-C13-C15-C16 -180° | 0.0 |
| 2 | C1-O2-C3-C4 -167°; C7-C8-N9-N10 157°; C8-N9-N10-H32 -34°; C11-C12-C13-O14 -179°; C12-C13-C15-C16 177° | 6.9 |
| 3 | C1-O2-C3-C4 -174°; C7-C8-N9-N10 -159°; C8-N9-N10-H32 35°; C11-C12-C13-O14 -1°; C12-C13-C15-C16 177° | 7.7 |
| 4 | C1-O2-C3-C4 -84°; C7-C8-N9-N10 -158°; C8-N9-N10-H32 36°; C11-C12-C13-O14 169°; C12-C13-C15-C16 81° | 15.0 |
| 5 | C1-O2-C3-C4 -157°; C7-C8-N9-N10 160°; C8-N9-N10-H32 147°; C11-C12-C13-O14 180°; C12-C13-C15-C16 176° | 16.0 |